Distorted molecules: calculated positions (Å), relaxed positions (Å), forces (kcal/mol/Å, ±0.2) and work on the way back, half of force times distance (kcal/mol); atoms in the order of the SMILES, hydrogens last

# C=CCCOCOCCC(=O)O

atom,x (Å),y (Å),z (Å),x0 (Å),y0 (Å),z0 (Å),Fx (kcal/mol/Å),Fy (kcal/mol/Å),Fz (kcal/mol/Å),work (kcal/mol)
C1,0.524,3.746,0.390,0.524,3.746,0.390,-0.2,0.0,-0.7,0.0
C2,-0.423,2.955,-0.112,-0.423,2.955,-0.112,0.6,0.3,-1.4,0.0
C3,-1.639,2.519,0.642,-1.639,2.519,0.642,0.1,0.5,0.8,0.0
C4,-1.654,1.022,0.885,-1.654,1.022,0.885,0.5,-0.5,0.4,0.0
O5,-1.710,0.372,-0.378,-1.710,0.372,-0.378,1.6,-4.0,0.0,0.0
C6,-1.578,-1.015,-0.276,-1.578,-1.015,-0.276,-4.0,3.3,-4.0,0.0
O7,-0.316,-1.414,0.173,-0.316,-1.414,0.173,-36.5,-48.0,31.7,0.0
C8,0.669,-1.373,-0.736,0.724,-1.051,-0.721,18.6,226.6,11.7,37.1
C9,1.953,-1.818,-0.302,1.953,-1.818,-0.302,25.6,-62.7,9.1,0.0
C10,1.792,-3.294,-0.551,1.792,-3.294,-0.551,31.9,-23.3,10.2,0.0
O11,1.139,-3.783,-1.435,1.139,-3.783,-1.435,-1.7,-1.0,1.2,0.0
O12,2.507,-4.034,0.318,2.507,-4.034,0.318,-0.7,-6.0,-0.6,0.0
H13,0.452,4.138,1.396,0.452,4.138,1.396,0.0,0.3,0.6,0.0
H14,1.393,4.025,-0.189,1.393,4.025,-0.189,-0.6,-0.3,0.3,0.0
H15,-0.324,2.575,-1.123,-0.324,2.575,-1.123,0.3,-0.1,1.0,0.0
H16,-2.540,2.785,0.087,-2.540,2.785,0.087,-0.3,0.0,0.0,0.0
H17,-1.680,3.028,1.608,-1.680,3.028,1.608,0.0,-0.3,-0.3,0.0
H18,-0.754,0.717,1.422,-0.754,0.717,1.422,0.4,0.2,-0.4,0.0
H19,-2.527,0.733,1.481,-2.527,0.733,1.481,-0.3,0.0,-0.1,0.0
H20,-1.771,-1.404,-1.277,-1.771,-1.404,-1.277,0.2,-0.6,1.1,0.0
H21,-2.286,-1.425,0.448,-2.286,-1.425,0.448,0.5,1.1,0.1,0.0
H22,0.910,0.023,-0.672,0.910,0.023,-0.672,-3.9,-64.2,-14.4,0.0
H23,0.443,-1.314,-1.744,0.443,-1.314,-1.744,-17.3,-26.9,-42.6,0.0
H24,2.817,-1.485,-0.880,2.817,-1.485,-0.880,-9.9,4.5,-3.9,0.0
H25,2.176,-1.648,0.749,2.176,-1.648,0.749,-5.5,2.7,-1.2,0.0
H26,2.371,-4.955,0.062,2.371,-4.955,0.062,0.5,-1.4,1.3,0.0

Sum of the work: 37.1 kcal/mol. Energy above the relaxed shape: 47.1 kcal/mol

# COCC[C@@H](Cl)CCl

atom,x (Å),y (Å),z (Å),x0 (Å),y0 (Å),z0 (Å),Fx (kcal/mol/Å),Fy (kcal/mol/Å),Fz (kcal/mol/Å),work (kcal/mol)
C1,0.498,-1.517,-2.509,0.493,-1.500,-2.469,-1.0,9.5,34.8,0.8
O2,0.616,-0.917,-1.217,0.588,-0.941,-1.179,-21.9,1.1,12.8,0.5
C3,-0.637,-0.824,-0.512,-0.676,-0.857,-0.558,-31.4,-13.5,-76.7,2.6
C4,-0.447,-0.225,0.815,-0.488,-0.239,0.809,-32.1,-21.9,26.4,0.7
C5,0.099,1.146,0.723,0.123,1.146,0.758,15.6,5.1,69.2,1.4
Cl6,-0.976,2.204,-0.125,-0.993,2.282,-0.080,-15.8,20.6,-7.4,0.8
C7,0.370,1.722,2.192,0.376,1.750,2.124,38.9,23.4,-84.0,3.3
Cl8,1.628,0.817,3.012,1.646,0.839,2.988,0.2,-4.0,4.9,-0.1
H9,-0.130,-0.973,-3.166,-0.142,-0.888,-3.117,-17.9,24.1,-13.1,0.8
H10,1.503,-1.406,-2.853,1.496,-1.536,-2.883,11.0,-20.8,-14.5,1.5
H11,0.024,-2.497,-2.448,0.082,-2.512,-2.430,16.6,-8.8,0.9,0.6
H12,-1.365,-0.192,-1.166,-1.355,-0.250,-1.167,25.6,-18.3,25.0,0.6
H13,-1.118,-1.833,-0.504,-1.113,-1.857,-0.457,9.7,11.6,8.6,0.1
H14,0.164,-0.890,1.427,0.179,-0.873,1.395,8.9,6.7,-1.9,0.2
H15,-1.434,-0.209,1.357,-1.451,-0.192,1.323,15.9,2.8,-14.1,0.1
H16,1.016,1.148,0.211,1.036,1.138,0.169,26.5,-0.1,-16.9,0.6
H17,0.736,2.757,2.026,0.723,2.773,2.036,-5.3,-14.7,9.9,0.0
H18,-0.527,1.735,2.690,-0.522,1.719,2.736,-43.5,-2.9,35.9,0.7

Sum of the work: 15.3 kcal/mol. Energy above the relaxed shape: 15.4 kcal/mol